Bond lengths and angles (calculated, gas phase, atoms numbered as in the SMILES, hydrogens last):

CCN(C)[C@]12CCC[C@H]1[C@H]2O[C@@]1(C(C)=O)C[C@@H]1CN

{"bond": "C1-C2", "length_angstrom": 1.517}
{"bond": "C2-N3", "length_angstrom": 1.459}
{"bond": "N3-C4", "length_angstrom": 1.453}
{"bond": "N3-C5", "length_angstrom": 1.439}
{"bond": "C5-C6", "length_angstrom": 1.523}
{"bond": "C6-C7", "length_angstrom": 1.535}
{"bond": "C7-C8", "length_angstrom": 1.539}
{"bond": "C8-C9", "length_angstrom": 1.512}
{"bond": "C9-C10", "length_angstrom": 1.492}
{"bond": "C10-O11", "length_angstrom": 1.409}
{"bond": "O11-C12", "length_angstrom": 1.398}
{"bond": "C12-C13", "length_angstrom": 1.496}
{"bond": "C13-C14", "length_angstrom": 1.505}
{"bond": "C13=O15", "length_angstrom": 1.215}
{"bond": "C12-C16", "length_angstrom": 1.504}
{"bond": "C16-C17", "length_angstrom": 1.498}
{"bond": "C17-C18", "length_angstrom": 1.508}
{"bond": "C18-N19", "length_angstrom": 1.459}
{"bond": "C9-C5", "length_angstrom": 1.527}
{"bond": "C17-C12", "length_angstrom": 1.517}
{"bond": "C10-C5", "length_angstrom": 1.504}
{"bond": "C1-H20", "length_angstrom": 1.089}
{"bond": "C1-H21", "length_angstrom": 1.089}
{"bond": "C1-H22", "length_angstrom": 1.089}
{"bond": "C2-H23", "length_angstrom": 1.101}
{"bond": "C2-H24", "length_angstrom": 1.091}
{"bond": "C4-H25", "length_angstrom": 1.100}
{"bond": "C4-H26", "length_angstrom": 1.089}
{"bond": "C4-H27", "length_angstrom": 1.089}
{"bond": "C6-H28", "length_angstrom": 1.090}
{"bond": "C6-H29", "length_angstrom": 1.092}
{"bond": "C7-H30", "length_angstrom": 1.089}
{"bond": "C7-H31", "length_angstrom": 1.086}
{"bond": "C8-H32", "length_angstrom": 1.092}
{"bond": "C8-H33", "length_angstrom": 1.090}
{"bond": "C9-H34", "length_angstrom": 1.080}
{"bond": "C10-H35", "length_angstrom": 1.083}
{"bond": "C14-H36", "length_angstrom": 1.089}
{"bond": "C14-H37", "length_angstrom": 1.090}
{"bond": "C14-H38", "length_angstrom": 1.086}
{"bond": "C16-H39", "length_angstrom": 1.080}
{"bond": "C16-H40", "length_angstrom": 1.081}
{"bond": "C17-H41", "length_angstrom": 1.084}
{"bond": "C18-H42", "length_angstrom": 1.091}
{"bond": "C18-H43", "length_angstrom": 1.088}
{"bond": "N19-H44", "length_angstrom": 1.012}
{"bond": "N19-H45", "length_angstrom": 1.012}

{"angle": "C1-C2-N3", "value_degrees": 113.4}
{"angle": "C2-N3-C4", "value_degrees": 110.3}
{"angle": "C2-N3-C5", "value_degrees": 114.5}
{"angle": "C4-N3-C5", "value_degrees": 111.8}
{"angle": "N3-C5-C6", "value_degrees": 121.7}
{"angle": "N3-C5-C9", "value_degrees": 120.2}
{"angle": "N3-C5-C10", "value_degrees": 114.7}
{"angle": "C6-C5-C9", "value_degrees": 107.0}
{"angle": "C6-C5-C10", "value_degrees": 118.2}
{"angle": "C9-C5-C10", "value_degrees": 59.0}
{"angle": "C5-C6-C7", "value_degrees": 105.9}
{"angle": "C6-C7-C8", "value_degrees": 105.5}
{"angle": "C7-C8-C9", "value_degrees": 105.7}
{"angle": "C8-C9-C10", "value_degrees": 117.9}

CCN(C)[C@]12CCC[C@H]1[C@@H]2O[C@]1(C(C)=O)C[C@H]1CN

{"bond": "C1-C2", "length_angstrom": 1.519}
{"bond": "C2-N3", "length_angstrom": 1.462}
{"bond": "N3-C4", "length_angstrom": 1.459}
{"bond": "N3-C5", "length_angstrom": 1.437}
{"bond": "C5-C6", "length_angstrom": 1.526}
{"bond": "C6-C7", "length_angstrom": 1.536}
{"bond": "C7-C8", "length_angstrom": 1.537}
{"bond": "C8-C9", "length_angstrom": 1.510}
{"bond": "C9-C10", "length_angstrom": 1.500}
{"bond": "C10-O11", "length_angstrom": 1.397}
{"bond": "O11-C12", "length_angstrom": 1.400}
{"bond": "C12-C13", "length_angstrom": 1.497}
{"bond": "C13-C14", "length_angstrom": 1.504}
{"bond": "C13=O15", "length_angstrom": 1.216}
{"bond": "C12-C16", "length_angstrom": 1.495}
{"bond": "C16-C17", "length_angstrom": 1.501}
{"bond": "C17-C18", "length_angstrom": 1.530}
{"bond": "C18-N19", "length_angstrom": 1.453}
{"bond": "C9-C5", "length_angstrom": 1.512}
{"bond": "C17-C12", "length_angstrom": 1.520}
{"bond": "C10-C5", "length_angstrom": 1.514}
{"bond": "C1-H20", "length_angstrom": 1.088}
{"bond": "C1-H21", "length_angstrom": 1.089}
{"bond": "C1-H22", "length_angstrom": 1.089}
{"bond": "C2-H23", "length_angstrom": 1.101}
{"bond": "C2-H24", "length_angstrom": 1.090}
{"bond": "C4-H25", "length_angstrom": 1.087}
{"bond": "C4-H26", "length_angstrom": 1.099}
{"bond": "C4-H27", "length_angstrom": 1.087}
{"bond": "C6-H28", "length_angstrom": 1.091}
{"bond": "C6-H29", "length_angstrom": 1.093}
{"bond": "C7-H30", "length_angstrom": 1.088}
{"bond": "C7-H31", "length_angstrom": 1.090}
{"bond": "C8-H32", "length_angstrom": 1.092}
{"bond": "C8-H33", "length_angstrom": 1.090}
{"bond": "C9-H34", "length_angstrom": 1.081}
{"bond": "C10-H35", "length_angstrom": 1.086}
{"bond": "C14-H36", "length_angstrom": 1.086}
{"bond": "C14-H37", "length_angstrom": 1.091}
{"bond": "C14-H38", "length_angstrom": 1.086}
{"bond": "C16-H39", "length_angstrom": 1.080}
{"bond": "C16-H40", "length_angstrom": 1.081}
{"bond": "C17-H41", "length_angstrom": 1.083}
{"bond": "C18-H42", "length_angstrom": 1.090}
{"bond": "C18-H43", "length_angstrom": 1.092}
{"bond": "N19-H44", "length_angstrom": 1.011}
{"bond": "N19-H45", "length_angstrom": 1.012}

{"angle": "C1-C2-N3", "value_degrees": 112.6}
{"angle": "C2-N3-C4", "value_degrees": 111.6}
{"angle": "C2-N3-C5", "value_degrees": 112.1}
{"angle": "C4-N3-C5", "value_degrees": 111.0}
{"angle": "N3-C5-C6", "value_degrees": 120.2}
{"angle": "N3-C5-C9", "value_degrees": 121.9}
{"angle": "N3-C5-C10", "value_degrees": 119.4}
{"angle": "C6-C5-C9", "value_degrees": 106.5}
{"angle": "C6-C5-C10", "value_degrees": 114.4}
{"angle": "C9-C5-C10", "value_degrees": 59.4}
{"angle": "C5-C6-C7", "value_degrees": 105.6}
{"angle": "C6-C7-C8", "value_degrees": 105.3}
{"angle": "C7-C8-C9", "value_degrees": 104.1}
{"angle": "C8-C9-C10", "value_degrees": 118.5}

CCN(C)[C@]12CCCC[C@H]3N[C@H](S)O[C@]31CC[C@@H]2C(C)=O

{"bond": "C1-C2", "length_angstrom": 1.523}
{"bond": "C2-N3", "length_angstrom": 1.469}
{"bond": "N3-C4", "length_angstrom": 1.458}
{"bond": "N3-C5", "length_angstrom": 1.472}
{"bond": "C5-C6", "length_angstrom": 1.540}
{"bond": "C6-C7", "length_angstrom": 1.524}
{"bond": "C7-C8", "length_angstrom": 1.526}
{"bond": "C8-C9", "length_angstrom": 1.528}
{"bond": "C9-C10", "length_angstrom": 1.525}
{"bond": "C10-N11", "length_angstrom": 1.479}
{"bond": "N11-C12", "length_angstrom": 1.447}
{"bond": "C12-S13", "length_angstrom": 1.833}
{"bond": "C12-O14", "length_angstrom": 1.408}
{"bond": "O14-C15", "length_angstrom": 1.448}
{"bond": "C15-C16", "length_angstrom": 1.535}
{"bond": "C16-C17", "length_angstrom": 1.535}
{"bond": "C17-C18", "length_angstrom": 1.538}
{"bond": "C18-C19", "length_angstrom": 1.518}
{"bond": "C19-C20", "length_angstrom": 1.507}
{"bond": "C19=O21", "length_angstrom": 1.214}
{"bond": "C15-C5", "length_angstrom": 1.569}
{"bond": "C18-C5", "length_angstrom": 1.585}
{"bond": "C15-C10", "length_angstrom": 1.537}
{"bond": "C1-H22", "length_angstrom": 1.089}
{"bond": "C1-H23", "length_angstrom": 1.089}
{"bond": "C1-H24", "length_angstrom": 1.090}
{"bond": "C2-H25", "length_angstrom": 1.095}
{"bond": "C2-H26", "length_angstrom": 1.086}
{"bond": "C4-H27", "length_angstrom": 1.094}
{"bond": "C4-H28", "length_angstrom": 1.087}
{"bond": "C4-H29", "length_angstrom": 1.087}
{"bond": "C6-H30", "length_angstrom": 1.087}
{"bond": "C6-H31", "length_angstrom": 1.090}
{"bond": "C7-H32", "length_angstrom": 1.093}
{"bond": "C7-H33", "length_angstrom": 1.091}
{"bond": "C8-H34", "length_angstrom": 1.092}
{"bond": "C8-H35", "length_angstrom": 1.092}
{"bond": "C9-H36", "length_angstrom": 1.091}
{"bond": "C9-H37", "length_angstrom": 1.091}
{"bond": "C10-H38", "length_angstrom": 1.090}
{"bond": "N11-H39", "length_angstrom": 1.012}
{"bond": "C12-H40", "length_angstrom": 1.089}
{"bond": "S13-H41", "length_angstrom": 1.339}
{"bond": "C16-H42", "length_angstrom": 1.089}
{"bond": "C16-H43", "length_angstrom": 1.087}
{"bond": "C17-H44", "length_angstrom": 1.087}
{"bond": "C17-H45", "length_angstrom": 1.089}
{"bond": "C18-H46", "length_angstrom": 1.092}
{"bond": "C20-H47", "length_angstrom": 1.089}
{"bond": "C20-H48", "length_angstrom": 1.092}
{"bond": "C20-H49", "length_angstrom": 1.086}

{"angle": "C1-C2-N3", "value_degrees": 111.8}
{"angle": "C2-N3-C4", "value_degrees": 109.4}
{"angle": "C2-N3-C5", "value_degrees": 116.7}
{"angle": "C4-N3-C5", "value_degrees": 117.5}
{"angle": "N3-C5-C6", "value_degrees": 109.7}
{"angle": "N3-C5-C15", "value_degrees": 110.4}
{"angle": "N3-C5-C18", "value_degrees": 117.1}
{"angle": "C6-C5-C15", "value_degrees": 110.6}
{"angle": "C6-C5-C18", "value_degrees": 109.0}
{"angle": "C15-C5-C18", "value_degrees": 99.6}
{"angle": "C5-C6-C7", "value_degrees": 116.9}
{"angle": "C6-C7-C8", "value_degrees": 116.3}
{"angle": "C7-C8-C9", "value_degrees": 114.3}
{"angle": "C8-C9-C10", "value_degrees": 117.1}